**Bonds broken and formed, calculated (gas phase, 298.15 K, bond dissociation enthalpies in kcal/mol, ±0.5 kcal/mol)**

COCC(=O)OCC(=O)O + N (ammonia) -> CN (methylamine) + O=C(O)COC(=O)CO: ΔH -1.0 kcal/mol
  broken: C-O in COCC(=O)OCC(=O)O 85.6, N-H in N (ammonia) 107.2
  formed: C-N in CN (methylamine) 84.2, O-H in O=C(O)COC(=O)CO 109.6

COCC(=O)OCC(C)C + N (ammonia) -> CN (methylamine) + CC(C)COC(=O)CO: ΔH -1.7 kcal/mol
  broken: C-O in COCC(=O)OCC(C)C 84.9, N-H in N (ammonia) 107.2
  formed: C-N in CN (methylamine) 84.2, O-H in CC(C)COC(=O)CO 109.6

COCC(=O)OCC(F)(F)F + [H][H] (hydrogen) -> C (methane) + O=C(CO)OCC(F)(F)F: ΔH -24.6 kcal/mol
  broken: C-O in COCC(=O)OCC(F)(F)F 85.5, H-H in [H][H] (hydrogen) 104.1
  formed: C-H in C (methane) 104.7, O-H in O=C(CO)OCC(F)(F)F 109.5

COCC(=O)OCC(N)=O + N (ammonia) -> NCC(N)=O + COCC(=O)O: ΔH -1.8 kcal/mol
  broken: C-O in COCC(=O)OCC(N)=O 85.7, N-H in N (ammonia) 107.2
  formed: C-N in NCC(N)=O 84.2, O-H in COCC(=O)O 110.5

COCC(=O)OCCN + ClCl (chlorine) -> Cl (hydrogen chloride) + COCC(=O)OCC(N)Cl: ΔH -33.6 kcal/mol
  broken: H-C in COCC(=O)OCCN 88.9, Cl-Cl in ClCl (chlorine) 57.8
  formed: H-Cl in Cl (hydrogen chloride) 103.0, C-Cl in COCC(=O)OCC(N)Cl 77.3

COCC(=O)OCCO + Br (hydrogen bromide) -> COCBr + O=COCCO: ΔH 6.6 kcal/mol
  broken: C-C in COCC(=O)OCCO 87.8, Br-H in Br (hydrogen bromide) 87.2
  formed: C-Br in COCBr 69.3, C-H in O=COCCO 99.1

COCC(=O)OCCc1ccccc1 + Cl (hydrogen chloride) -> COCCl + O=COCCc1ccccc1: ΔH 8.1 kcal/mol
  broken: C-C in COCC(=O)OCCc1ccccc1 87.6, Cl-H in Cl (hydrogen chloride) 103.0
  formed: C-Cl in COCCl 83.4, C-H in O=COCCc1ccccc1 99.1

COCC(=O)OCS(C)(=O)=O + F (hydrogen fluoride) -> CS(=O)(=O)COC(=O)CF + CO (methanol): ΔH 7.1 kcal/mol
  broken: C-O in COCC(=O)OCS(C)(=O)=O 79.2, F-H in F (hydrogen fluoride) 136.3
  formed: C-F in CS(=O)(=O)COC(=O)CF 103.7, O-H in CO (methanol) 104.7